Geometry, computed (gas phase, Å, at the energy minimum)

C#CCCC(=O)OCC(N)=O, C7H9NO3

Rotational constants (GHz): 1.746, 0.769, 0.606

20
C#CCCC(=O)OCC(N)=O C7H9NO3
O 0.2712 -1.6914 -0.8903
C -0.5108 -1.1140 -0.1828
H 1.5553 2.3870 2.1664
C 1.2810 1.3621 2.1151
O -1.2913 -0.0968 -0.6001
C -0.0164 1.1672 -2.3175
H -2.0955 0.7419 -2.2493
C 0.5875 -1.2136 2.0514
C 0.9851 0.1935 2.0874
C -0.7195 -1.4175 1.2779
H 0.4638 -1.5737 3.0719
H 0.5173 1.3771 -0.3315
H -1.0158 -2.4630 1.3512
H 1.4750 2.2390 -1.4856
H 1.3754 -1.8037 1.5840
C -1.1705 0.2370 -1.9878
H -1.0523 -0.6606 -2.5873
O 0.2114 1.4298 -3.4814
H -1.5110 -0.7929 1.6822
N 0.6601 1.6927 -1.2739

C#CCCC(=O)OCC1CC1, C9H12O2

Rotational constants (GHz): 3.538, 0.412, 0.401

23
C#CCCC(=O)OCC1CC1 C9H12O2
H 0.2371 0.5221 2.9665
H 2.4767 -0.0168 -2.2429
O 0.8795 -1.0438 -0.2322
H -1.2501 -2.1307 0.7491
C -0.0418 -0.0680 2.0964
C 0.7143 0.1466 -0.1386
H 0.0133 1.6310 -1.4706
C -1.4966 -0.4059 2.1101
C 1.7333 1.4265 -3.5696
H 0.5645 -0.9712 2.0563
H 0.8594 -0.3256 -2.8179
H -1.1404 -2.2783 3.2462
C -1.9868 -1.5838 1.3167
H 1.6277 1.9146 -0.8744
H -2.1627 0.4417 2.1912
C -1.9185 -1.6656 2.8151
C 0.9593 1.1379 -1.2449
H 2.0275 2.9444 -5.2268
C 1.8885 2.2401 -4.4452
O 0.2881 0.7714 0.9692
H -2.9621 -1.5086 0.8615
H -2.8413 -1.6439 3.3725
C 1.5310 0.4659 -2.4876

C#CCCC(=O)OCC=C, C8H10O2

Rotational constants (GHz): 4.742, 0.452, 0.423

20
C#CCCC(=O)OCC=C C8H10O2
H 1.2174 -1.5161 0.3295
H 1.6359 -1.6057 -2.1516
H -1.8405 3.6485 3.2294
C -1.6725 3.2829 2.2274
C 0.9294 -3.4832 -1.5397
C 0.4176 -1.3612 -0.3945
C 1.0824 -4.6647 -1.3588
H 0.1853 2.4028 2.6554
H -0.0661 -1.8652 -2.4292
O 0.3000 0.7165 -1.6119
C -0.2885 2.1295 0.5273
O -0.0766 0.7054 0.6024
H 1.2189 -5.7069 -1.2118
H -2.4344 3.4883 1.4872
H -1.1188 2.3360 -0.1459
H 0.6091 2.5875 0.1118
C -0.5696 2.6110 1.9074
H -0.4843 -1.7793 0.0523
C 0.7389 -2.0458 -1.7179
C 0.2164 0.1197 -0.5689